Computed geometry (isolated molecules, Å, at the energy minimum)

N#Cc1ccc(C(=O)CCC(=O)CCO)cc1, C13H13NO3

Rotational constants (GHz): 1.389, 0.188, 0.177

30
N#Cc1ccc(C(=O)CCC(=O)CCO)cc1
H 3.9994 3.2549 0.4587
H -1.7332 -1.9381 -3.9275
C -0.5111 0.2994 1.4601
H 3.5040 1.7074 -0.2335
H -0.4832 -0.1944 -2.6595
O 2.0677 3.1991 -0.1123
O 2.1835 -0.2523 1.5218
H 3.8747 1.5416 2.2000
C -2.6043 -2.7918 -2.1593
C -1.8033 -1.8789 -2.8516
H 1.4363 2.5353 -0.4146
O 0.2345 1.0110 -0.6904
H 0.3295 1.4246 3.0957
H -2.0844 -1.7227 1.0032
H -0.2991 -0.6886 1.8691
C 2.9483 1.9784 1.8282
C 3.1909 2.5278 0.4173
H 2.6364 2.7962 2.4783
N -3.9100 -4.6090 -3.4693
C -2.7065 -2.7324 -0.7695
C -3.3264 -3.7984 -2.8835
C -0.4310 0.2200 -0.0471
C -1.2036 -0.8438 -0.7563
H 0.3101 2.3052 1.5833
C 0.4623 1.3168 2.0158
C 1.8996 0.8985 1.7800
H -3.3275 -3.4448 -0.2471
C -1.1091 -0.9105 -2.1482
C -2.0044 -1.7592 -0.0729
H -1.5400 0.5487 1.7310

C/C(N)=C\C1CCC1, C7H13N

Rotational constants (GHz): 4.913, 0.974, 0.937

21
C/C(N)=C\C1CCC1
H 0.0794 2.1068 1.3531
C -1.3968 -2.0402 -0.6895
H 1.9686 1.4689 -0.4717
C -0.4927 0.3184 -0.6159
N -2.3217 -0.2755 -2.0512
H -2.4633 -0.9872 -2.7512
H -0.5609 1.3226 -1.0301
H 2.3894 0.3562 2.3557
H 0.5220 -0.8668 0.8514
C -1.3296 -0.6060 -1.1109
H -2.1811 0.6236 -2.4847
H -1.3196 -2.6916 -1.5626
H -0.6017 -2.3067 -0.0019
C 0.4617 1.1371 1.6736
C 0.5038 0.1545 0.4722
H -2.3568 -2.2464 -0.2156
C 2.0048 1.1259 1.6880
C 1.9600 0.6314 0.2269
H 2.6885 -0.1094 -0.0965
H 2.5182 2.0621 1.8930
H -0.0724 0.8223 2.5679